## Tautomeric equilibria (computed, isolated molecules, 298.15 K, ±0.4 kcal/mol)

tautomer A,tautomer B,ΔH (A to B) (kcal/mol),ΔG (A to B) (kcal/mol),B at equilibrium (%)
CCCC=NC=[N+]([O-])O,CCCC=NC[N+](=O)[O-],-7.7,-8.1,>99
CCCNC=CC(C)=O,CCCN=CCC(C)=O,7.3,6.7,<1
C=C(O)CC=NCCC,CCCN=CCC(C)=O,-9.3,-10.6,>99
CCCN=CC=C(C)O,CCCN=CCC(C)=O,3.6,2.1,3
C=C(O)C=CNCCC,CCCN=CCC(C)=O,-11.5,-12.4,>99
CCCNC=CC=O,CCCN=CCC=O,4.9,4.8,<1
CCCN=CC=CO,CCCN=CCC=O,4.6,3.4,<1
C=C(O)NCC=NCC,CCN=CCNC(C)=O,-25.3,-26.0,>99
CCN=CCN=C(C)O,CCN=CCNC(C)=O,-12.9,-14.3,>99
C=C(O)OCC=NCC,CCN=CCOC(C)=O,-25.0,-26.5,>99
CN(C)CN=CC=CO,CN(C)CN=CCC=O,3.7,2.5,1
CN(C)CNC=CC=O,CN(C)CN=CCC=O,5.4,5.0,<1
COC(O)=CC=NCF,COC(=O)CC=NCF,-9.5,-10.5,>99
COC(=O)C=CNCF,COC(=O)CC=NCF,7.4,6.7,<1
COC(O)=CC=NCN,COC(=O)CC=NCN,-7.9,-8.7,>99
COC(=O)C=CNCN,COC(=O)CC=NCN,6.6,6.0,<1